One bond to hydrogen stretched or pressed: calculated positions (bohr) and forces (hartree/bohr, ±0.00018); atoms in the order of the SMILES, hydrogens last

| molecule | bond | relaxed length (bohr) | length (bohr) | force on H, away from its neighbour (hartree/bohr) | energy above the relaxed shape (hartree) |
| --- | --- | --- | --- | --- | --- |
| O=C(/C=C/[C@@H](O)Oc1ccccc1)C1CC1 | C15–H28 | 2.040 | 1.795 | 0.1309 | 0.0141 |

# O=C(/C=C/[C@@H](O)Oc1ccccc1)C1CC1

{"atoms": ["O", "C", "C", "C", "C", "O", "O", "C", "C", "C", "C", "C", "C", "C", "C", "C", "H", "H", "H", "H", "H", "H", "H", "H", "H", "H", "H", "H", "H", "H"],
 "positions": [[1.224, -2.022, -6.268], [2.89, -0.993, -5.06], [2.608, -0.452, -2.311], [0.443, -0.95, -1.124], [-0.002, -0.461, 1.631], [1.861, 1.017, 2.769], [-2.409, 0.668, 1.772], [-3.631, 0.648, 4.063], [-2.495, -0.008, 6.34], [-3.949, 0.008, 8.539], [-6.478, 0.691, 8.482], [-7.578, 1.374, 6.189], [-6.165, 1.351, 3.984], [5.296, -0.204, -6.26], [6.261, -1.834, -8.405], [5.137, 0.667, -8.983], [4.199, 0.355, -1.311], [-1.108, -1.778, -2.168], [-0.008, -2.241, 2.68], [1.876, 2.623, 1.918], [-0.512, -0.468, 6.433], [-3.068, -0.503, 10.309], [-7.58, 0.704, 10.2], [-9.546, 1.916, 6.116], [-6.988, 1.858, 2.185], [6.677, 0.695, -5.056], [8.283, -2.053, -8.548], [5.268, -3.285, -8.764], [3.255, 0.682, -9.773], [6.371, 2.19, -9.532]],
 "forces": [[0.0, -0.0001, 0.0], [0.0009, -0.0001, -0.0005], [-0.0002, 0.0, -0.0005], [0.0004, 0.0003, 0.0006], [-0.0001, 0.0, -0.0002], [0.0002, -0.0002, 0.0003], [-0.0002, 0.0001, -0.0002], [0.0008, -0.0002, -0.0001], [-0.0007, 0.0001, 0.0006], [0.0005, -0.0001, -0.0005], [-0.0001, 0.0002, -0.0003], [-0.0002, -0.0001, 0.0004], [-0.0004, 0.0001, -0.0002], [0.0002, 0.0015, 0.001], [0.0712, 0.1021, 0.0254], [-0.0003, 0.0005, 0.0004], [0.0, 0.0, 0.0001], [-0.0004, -0.0001, -0.0003], [0.0, -0.0001, 0.0], [-0.0001, 0.0003, -0.0002], [0.0001, 0.0, -0.0001], [0.0001, 0.0, 0.0001], [-0.0001, 0.0, 0.0], [0.0002, 0.0, 0.0], [0.0, -0.0001, 0.0001], [-0.0003, 0.0, -0.0003], [0.0001, 0.0013, 0.0004], [-0.0725, -0.1058, -0.0264], [0.0006, -0.0002, 0.0001], [0.0003, 0.0007, 0.0]]}